## Calculated effects of one substituent (isolated molecules, 298.15 K, from a machine-learned potential, ±3 kJ/mol)

### Bond dissociation enthalpy

substituent,molecule,product,bond dissociation enthalpy (kJ/mol)
2-thienyl,NC(=S)Nc1cccs1,NC(=S)[N]c1cccs1 + [H],341
tert-butyl,CC(C)(C)NC(N)=S,CC(C)(C)[N]C(N)=S + [H],407
methoxycarbonyl,COC(=O)NC(N)=S,COC(=O)[N]C(N)=S + [H],407
acetoxy,CC(=O)ONC(N)=S,CC(=O)O[N]C(N)=S + [H],369
methyl,CNC(N)=S,C[N]C(N)=S + [H],405
ethyl,CCNC(N)=S,CC[N]C(N)=S + [H],405
allyl,C=CCNC(N)=S,C=CC[N]C(N)=S + [H],418
acetamido,CC(=O)NNC(N)=S,CC(=O)N[N]C(N)=S + [H],326

### Loss of hydrogen from the alcohol

substituent,molecule,product,reaction enthalpy (kJ/mol)
4-fluorophenyl,C[Si](C)(C)CC(=O)C(O)c1ccc(F)cc1,C[Si](C)(C)CC(=O)C(=O)c1ccc(F)cc1 + [H][H],77
4-methoxyphenyl,COc1ccc(C(O)C(=O)C[Si](C)(C)C)cc1,COc1ccc(C(=O)C(=O)C[Si](C)(C)C)cc1 + [H][H],76
carboxy,C[Si](C)(C)CC(=O)C(O)C(=O)O,C[Si](C)(C)CC(=O)C(=O)C(=O)O + [H][H],124
4-cyanophenyl,C[Si](C)(C)CC(=O)C(O)c1ccc(C#N)cc1,C[Si](C)(C)CC(=O)C(=O)c1ccc(C#N)cc1 + [H][H],86
H,C[Si](C)(C)CC(=O)CO,C[Si](C)(C)CC(=O)C=O + [H][H],98
methylsulfonyl,C[Si](C)(C)CC(=O)C(O)S(C)(=O)=O,C[Si](C)(C)CC(=O)C(=O)S(C)(=O)=O + [H][H],125